## Bonds broken and formed (computed, isolated molecules, 298.15 K, bond dissociation enthalpies in kcal/mol, ±0.5 kcal/mol)

CC#CCC(=O)CB(O)O + [H][H] -> C + C#CCC(=O)CB(O)O: ΔH -8.0 kcal/mol
  broken: C-C in CC#CCC(=O)CB(O)O 126.4, H-H in [H][H] 104.1
  formed: C-H in C 104.7, C-H in C#CCC(=O)CB(O)O 133.8

CC(=O)OCC(O)C(O)c1ccc(C#N)cc1 + Cl -> CC(=O)OCC(O)C(O)c1ccc(C#N)cc1Cl + [H][H]: ΔH 18.2 kcal/mol
  broken: C-H in CC(=O)OCC(O)C(O)c1ccc(C#N)cc1 112.1, Cl-H in Cl 103.0
  formed: C-Cl in CC(=O)OCC(O)C(O)c1ccc(C#N)cc1Cl 92.8, H-H in [H][H] 104.1

O=C=CC=CCC(=O)O + OO -> O=C=CC=CCO + O=C(O)O: ΔH -63.0 kcal/mol
  broken: C-C in O=C=CC=CCC(=O)O 73.8, O-O in OO 50.1
  formed: C-O in O=C=CC=CCO 75.7, C-O in O=C(O)O 111.2